Calculated positions (Å), a relaxed molecule. Atoms in the order of the SMILES, hydrogens last

12
C3H6FNO
C 1.149 0.135 0.583
C -0.170 -0.011 -0.102
C -1.436 0.022 0.690
F -1.389 -0.956 1.676
N -0.328 -0.150 -1.362
O 0.906 -0.122 -2.023
H 1.652 1.036 0.234
H 1.793 -0.707 0.339
H 1.016 0.183 1.660
H -2.290 -0.168 0.047
H -1.550 0.980 1.198
H 0.648 -0.243 -2.940

SMILES: C/C(CF)=N\O